# Computed bond dissociation enthalpies (gas phase, 298.15 K, ±0.02 eV)

## COC(=O)CC(=O)N(C)CN

| bond | radicals formed | bond dissociation enthalpy (eV) |
| --- | --- | --- |
| C-C | [CH2]C(=O)OC + CN([C]=O)CN | 3.548 |
| C-N | [CH2]N(C)C(=O)CC(=O)OC + [NH2] | 3.607 |
| C-N | C[N]C(=O)CC(=O)OC + [CH2]N | 3.812 |
| C-O | [CH3] + CN(CN)C(=O)CC([O])=O | 3.899 |
| C-N | COC(=O)CC(=O)[N]CN + [CH3] | 3.915 |
| C-C | CO[C]=O + [CH2]C(=O)N(C)CN | 3.924 |
| C-H | COC(=O)CC(=O)N(C)[CH]N + [H] | 4.023 |
| C-N | COC(=O)C[C]=O + C[N]CN | 4.039 |
| C-H | [CH2]N(CN)C(=O)CC(=O)OC + [H] | 4.055 |
| C-H | COC(=O)[CH]C(=O)N(C)CN + [H] | 4.105 |
| C-H | [CH2]OC(=O)CC(=O)N(C)CN + [H] | 4.336 |
| C-O | C[O] + CN(CN)C(=O)C[C]=O | 4.387 |
| N-H | COC(=O)CC(=O)N(C)C[NH] + [H] | 4.468 |

## COC(=O)CC(=O)N(C)CNC(C)=O

| bond | radicals formed | bond dissociation enthalpy (eV) |
| --- | --- | --- |
| C-C | [CH2]C(=O)OC + CC(=O)NCN(C)[C]=O | 3.572 |
| C-O | [CH3] + CC(=O)NCN(C)C(=O)CC([O])=O | 3.853 |
| C-N | C[N]C(=O)CC(=O)OC + [CH2]NC(C)=O | 3.866 |
| C-C | CO[C]=O + [CH2]C(=O)N(C)CNC(C)=O | 3.867 |
| C-C | COC(=O)CC(=O)N(C)CN[C]=O + [CH3] | 3.885 |
| C-N | COC(=O)CC(=O)[N]CNC(C)=O + [CH3] | 3.931 |
| C-N | [CH2]N(C)C(=O)CC(=O)OC + CC([NH])=O | 4.053 |
| C-H | [CH2]N(CNC(C)=O)C(=O)CC(=O)OC + [H] | 4.063 |
| C-H | COC(=O)CC(=O)N(C)[CH]NC(C)=O + [H] | 4.118 |
| C-N | COC(=O)C[C]=O + C[N]CNC(C)=O | 4.124 |
| C-H | COC(=O)[CH]C(=O)N(C)CNC(C)=O + [H] | 4.144 |
| C-H | [CH2]C(=O)NCN(C)C(=O)CC(=O)OC + [H] | 4.280 |
| C-N | COC(=O)CC(=O)N(C)C[NH] + C[C]=O | 4.326 |
| C-H | [CH2]OC(=O)CC(=O)N(C)CNC(C)=O + [H] | 4.332 |
| C-O | C[O] + CC(=O)NCN(C)C(=O)C[C]=O | 4.369 |
| N-H | COC(=O)CC(=O)N(C)C[N]C(C)=O + [H] | 4.800 |

## COC(=O)CC(=O)N(C)CO

| bond | radicals formed | bond dissociation enthalpy (eV) |
| --- | --- | --- |
| C-C | [CH2]C(=O)OC + CN([C]=O)CO | 3.632 |
| C-O | [CH3] + CN(CO)C(=O)CC([O])=O | 3.921 |
| C-C | CO[C]=O + [CH2]C(=O)N(C)CO | 3.939 |
| C-N | COC(=O)CC(=O)[N]CO + [CH3] | 4.019 |
| C-H | COC(=O)CC(=O)N(C)[CH]O + [H] | 4.065 |
| C-O | [CH2]N(C)C(=O)CC(=O)OC + [OH] | 4.083 |
| C-H | COC(=O)[CH]C(=O)N(C)CO + [H] | 4.096 |
| C-N | C[N]C(=O)CC(=O)OC + [CH2]O | 4.103 |
| C-H | [CH2]N(CO)C(=O)CC(=O)OC + [H] | 4.118 |
| C-N | COC(=O)C[C]=O + C[N]CO | 4.137 |
| C-H | [CH2]OC(=O)CC(=O)N(C)CO + [H] | 4.346 |
| C-O | C[O] + CN(CO)C(=O)C[C]=O | 4.432 |
| O-H | COC(=O)CC(=O)N(C)C[O] + [H] | 4.729 |

## COC(=O)CC(=O)N(C)COC(C)=O

| bond | radicals formed | bond dissociation enthalpy (eV) |
| --- | --- | --- |
| C-C | [CH2]C(=O)OC + CC(=O)OCN(C)[C]=O | 3.586 |
| C-O | [CH2]N(C)C(=O)CC(=O)OC + CC([O])=O | 3.707 |
| C-O | [CH3] + CC(=O)OCN(C)C(=O)CC([O])=O | 3.891 |
| C-C | CO[C]=O + [CH2]C(=O)N(C)COC(C)=O | 3.931 |
| C-N | COC(=O)CC(=O)[N]COC(C)=O + [CH3] | 3.967 |
| C-N | C[N]C(=O)CC(=O)OC + [CH2]OC(C)=O | 4.073 |
| C-N | COC(=O)C[C]=O + C[N]COC(C)=O | 4.084 |
| C-H | COC(=O)[CH]C(=O)N(C)COC(C)=O + [H] | 4.158 |
| C-C | COC(=O)CC(=O)N(C)CO[C]=O + [CH3] | 4.165 |
| C-H | [CH2]N(COC(C)=O)C(=O)CC(=O)OC + [H] | 4.187 |
| C-H | COC(=O)CC(=O)N(C)[CH]OC(C)=O + [H] | 4.210 |
| C-H | [CH2]OC(=O)CC(=O)N(C)COC(C)=O + [H] | 4.355 |
| C-O | COC(=O)CC(=O)N(C)C[O] + C[C]=O | 4.355 |
| C-O | C[O] + CC(=O)OCN(C)C(=O)C[C]=O | 4.357 |
| C-H | [CH2]C(=O)OCN(C)C(=O)CC(=O)OC + [H] | 4.375 |

## COC(=O)CC(=O)N(C)CS

| bond | radicals formed | bond dissociation enthalpy (eV) |
| --- | --- | --- |
| C-S | [CH2]N(C)C(=O)CC(=O)OC + [SH] | 2.987 |
| C-C | [CH2]C(=O)OC + CN([C]=O)CS | 3.523 |
| C-N | C[N]C(=O)CC(=O)OC + [CH2]S | 3.713 |
| S-H | COC(=O)CC(=O)N(C)C[S] + [H] | 3.844 |
| C-O | [CH3] + CN(CS)C(=O)CC([O])=O | 3.844 |
| C-C | CO[C]=O + [CH2]C(=O)N(C)CS | 3.845 |
| C-N | COC(=O)CC(=O)[N]CS + [CH3] | 3.874 |
| C-N | COC(=O)C[C]=O + C[N]CS | 4.020 |
| C-H | [CH2]N(CS)C(=O)CC(=O)OC + [H] | 4.077 |
| C-H | COC(=O)CC(=O)N(C)[CH]S + [H] | 4.091 |
| C-H | COC(=O)[CH]C(=O)N(C)CS + [H] | 4.111 |
| C-H | [CH2]OC(=O)CC(=O)N(C)CS + [H] | 4.329 |
| C-O | C[O] + CN(CS)C(=O)C[C]=O | 4.358 |

## COC(=O)CC(=O)N(C)CS(C)(=O)=O

| bond | radicals formed | bond dissociation enthalpy (eV) |
| --- | --- | --- |
| C-S | [CH2]N(C)C(=O)CC(=O)OC + C[S](=O)=O | 2.898 |
| C-S | COC(=O)CC(=O)N(C)C[S](=O)=O + [CH3] | 3.127 |
| C-C | [CH2]C(=O)OC + CN([C]=O)CS(C)(=O)=O | 3.609 |
| C-C | CO[C]=O + [CH2]C(=O)N(C)CS(C)(=O)=O | 3.892 |
| C-O | [CH3] + CN(CS(C)(=O)=O)C(=O)CC([O])=O | 3.903 |
| C-N | COC(=O)CC(=O)[N]CS(C)(=O)=O + [CH3] | 4.040 |
| C-N | COC(=O)C[C]=O + C[N]CS(C)(=O)=O | 4.088 |
| C-H | [CH2]N(CS(C)(=O)=O)C(=O)CC(=O)OC + [H] | 4.114 |
| C-N | C[N]C(=O)CC(=O)OC + [CH2]S(C)(=O)=O | 4.140 |
| C-H | COC(=O)[CH]C(=O)N(C)CS(C)(=O)=O + [H] | 4.155 |
| C-H | COC(=O)CC(=O)N(C)[CH]S(C)(=O)=O + [H] | 4.191 |
| C-H | [CH2]OC(=O)CC(=O)N(C)CS(C)(=O)=O + [H] | 4.344 |
| C-O | C[O] + CN(CS(C)(=O)=O)C(=O)C[C]=O | 4.405 |
| C-H | [CH2]S(=O)(=O)CN(C)C(=O)CC(=O)OC + [H] | 4.555 |

## COC(=O)CC(=O)N(C)CSC

| bond | radicals formed | bond dissociation enthalpy (eV) |
| --- | --- | --- |
| C-S | [CH2]N(C)C(=O)CC(=O)OC + C[S] | 2.958 |
| C-S | COC(=O)CC(=O)N(C)C[S] + [CH3] | 3.305 |
| C-C | [CH2]C(=O)OC + CSCN(C)[C]=O | 3.518 |
| C-N | C[N]C(=O)CC(=O)OC + [CH2]SC | 3.695 |
| C-O | [CH3] + CSCN(C)C(=O)CC([O])=O | 3.846 |
| C-N | COC(=O)CC(=O)[N]CSC + [CH3] | 3.873 |
| C-C | CO[C]=O + [CH2]C(=O)N(C)CSC | 3.893 |
| C-N | COC(=O)C[C]=O + C[N]CSC | 4.055 |
| C-H | COC(=O)CC(=O)N(C)[CH]SC + [H] | 4.058 |
| C-H | [CH2]N(CSC)C(=O)CC(=O)OC + [H] | 4.069 |
| C-H | COC(=O)[CH]C(=O)N(C)CSC + [H] | 4.120 |
| C-H | [CH2]SCN(C)C(=O)CC(=O)OC + [H] | 4.148 |
| C-H | [CH2]OC(=O)CC(=O)N(C)CSC + [H] | 4.347 |
| C-O | C[O] + CSCN(C)C(=O)C[C]=O | 4.367 |

## COC(=O)CN(C)C(=O)CC(=O)O

| bond | radicals formed | bond dissociation enthalpy (eV) |
| --- | --- | --- |
| C-C | COC(=O)CN(C)[C]=O + [CH2]C(=O)O | 3.618 |
| C-C | CO[C]=O + [CH2]N(C)C(=O)CC(=O)O | 3.725 |
| C-N | [CH2]C(=O)OC + C[N]C(=O)CC(=O)O | 3.774 |
| C-C | [CH2]C(=O)N(C)CC(=O)OC + O=[C]O | 3.909 |
| C-H | COC(=O)[CH]N(C)C(=O)CC(=O)O + [H] | 3.915 |
| C-O | [CH3] + CN(CC([O])=O)C(=O)CC(=O)O | 3.929 |
| C-N | COC(=O)C[N]C(=O)CC(=O)O + [CH3] | 3.992 |
| C-H | COC(=O)CN(C)C(=O)[CH]C(=O)O + [H] | 4.054 |
| C-H | [CH2]N(CC(=O)OC)C(=O)CC(=O)O + [H] | 4.101 |
| C-N | C[N]CC(=O)OC + O=[C]CC(=O)O | 4.205 |
| C-O | C[O] + CN(C[C]=O)C(=O)CC(=O)O | 4.403 |
| C-H | [CH2]OC(=O)CN(C)C(=O)CC(=O)O + [H] | 4.410 |
| C-O | COC(=O)CN(C)C(=O)C[C]=O + [OH] | 4.832 |
| O-H | COC(=O)CN(C)C(=O)CC([O])=O + [H] | 4.876 |